Calculated conformers (isolated molecules, atoms numbered as in the SMILES, hydrogens last, ±0.4 kJ/mol)

NC(=O)CNC(=O)[C@@H](N)S

conformer: shape | energy above the lowest (kJ/mol)
1: H11-N1-C2-O3 3°; N1-C2-C4-N5 65°; C2-C4-N5-C6 -82°; C4-N5-C6-O7 1°; N5-C6-C8-N9 13°; hydrogen bond N1-H···O7 2.04 Å | 0.00
2: H11-N1-C2-O3 -5°; N1-C2-C4-N5 -67°; C2-C4-N5-C6 83°; C4-N5-C6-O7 -2°; N5-C6-C8-N9 16°; hydrogen bond N1-H···O7 2.04 Å | 0.28
3: H11-N1-C2-O3 180°; N1-C2-C4-N5 -63°; C2-C4-N5-C6 81°; C4-N5-C6-O7 1°; N5-C6-C8-N9 -24°; hydrogen bond N1-H···O7 2.03 Å | 4.15
4: H11-N1-C2-O3 -177°; N1-C2-C4-N5 -65°; C2-C4-N5-C6 81°; C4-N5-C6-O7 2°; N5-C6-C8-N9 -19°; hydrogen bond N1-H···O7 2.04 Å | 8.08

NC(=O)CNC(=O)[C@@H](N)c1ccccc1

1: H16-N1-C2-O3 -5°; N1-C2-C4-N5 -66°; C2-C4-N5-C6 81°; C4-N5-C6-O7 2°; N5-C6-C8-N9 -20°; hydrogen bond N1-H···O7 2.04 Å | 0.00
2: H16-N1-C2-O3 2°; N1-C2-C4-N5 65°; C2-C4-N5-C6 -83°; C4-N5-C6-O7 5°; N5-C6-C8-N9 -24°; hydrogen bond N1-H···O7 2.02 Å | 1.06
3: H16-N1-C2-O3 -176°; N1-C2-C4-N5 -69°; C2-C4-N5-C6 83°; C4-N5-C6-O7 -1°; N5-C6-C8-N9 -140°; hydrogen bond N1-H···O7 2.04 Å | 5.23
4: H16-N1-C2-O3 0°; N1-C2-C4-N5 -62°; C2-C4-N5-C6 82°; C4-N5-C6-O7 -2°; N5-C6-C8-N9 7°; hydrogen bond N1-H···O7 2.00 Å; hydrogen bond N5-H···N9 2.12 Å | 5.26
5: H16-N1-C2-O3 -4°; N1-C2-C4-N5 179°; C2-C4-N5-C6 -176°; C4-N5-C6-O7 2°; N5-C6-C8-N9 -23° | 9.34